## Interaction energies (computed, isolated molecules, molecules kept rigid in the shapes that they have in contact, zero with the same shapes far apart, ±0.4 kJ/mol)

### [SH-] (hydrosulfide) and CBr (bromomethane), S···C

distance (Å),interaction energy (kJ/mol)
2.82,-36
3.02,-44
3.22,-46
3.42,-45
3.62,-42
3.92,-37
4.22,-32
4.72,-25
5.22,-20
6.22,-13
7.22,-9
9.22,-5

### O[C@@H]1O[C@@H]1Cl and CC#N (acetonitrile), H···N

distance (Å),interaction energy (kJ/mol)
1.56,-8
1.76,-23
1.96,-26
2.16,-24
2.36,-21
2.66,-16
2.96,-12
3.46,-7
3.96,-4
4.96,-2
5.96,-1
7.96,0

### N[C@@](O)(Br)CCl and Cc1ccccc1 (toluene), Br···C

distance (Å),interaction energy (kJ/mol)
3.32,-18
3.52,-33
3.72,-37
3.92,-35
4.12,-31
4.42,-24
4.72,-18
5.22,-12
5.72,-7
6.72,-3
7.72,-2
9.72,-1

### NC(N)=[NH2+] (guanidinium) and CC(=O)O (acetic acid), H···O

distance (Å),interaction energy (kJ/mol)
1.52,-63
1.72,-83
1.92,-88
2.12,-85
2.32,-79
2.62,-68
2.92,-58
3.42,-44
3.92,-33
4.92,-21
5.92,-14
7.92,-8